**Calculated isomers (isolated molecules, 298.15 K)**

**C5H9ClO (±0.007 eV)**

isomer: relative enthalpy (eV)
- O[C@@H]1CCC[C@H]1Cl: 0.017
- O[C@@H]1CCC[C@@H]1Cl: 0.000

**C5H10FNO (±0.016 eV)**

- CCN(C)C(=O)CF: 0.590
- CCCNC(=O)CF: 0.147
- CN(C)C(=O)CCF: 0.481
- CCC(=O)N(C)CF: 0.253
- CC(=O)N(C)CCF: 0.381
- CCCC(=O)NCF: 0.000

**C16H20N2O2S (±0.013 eV)**

- c1nc2ccc(OCN3CCC[C@@H]4CCCS[C@H]43)cc2o1: 0.039
- c1nc2ccc(OCN3CCC[C@@H]4CCCS[C@@H]43)cc2o1: 0.000

**C9H14O (±0.009 eV)**

- C=CC/C=C(\O)CCC=C: 0.000
- C=CC/C=C(/O)CCC=C: 0.088

**C7H10O (±0.016 eV)**

- C#CCC(=O)C(C)C: 0.604
- C=CCC(=O)C(=C)C: 0.000
- C=CCC(=C=O)CC: 0.363
- C#CC(=O)CC(C)C: 0.692
- C=CC(=O)CC(=C)C: 0.009

**C10H14BNO4 (±0.03 eV)**

- COc1ccc(COC(=N)CB(O)O)cc1: 1.069
- CCOc1cc(C=O)cc(NC)c1B(O)O: 0.770
- COc1ccc(CC(=O)NCB(O)O)cc1: 0.366
- CCc1c(N)cc(CO)cc1B(O)OC=O: 0.555
- O=C(CC1CCCC1)c1ncc(B(O)O)o1: 0.819
- CO/C(COc1ccccc1)=N/CB(O)O: 1.655
- CC(=O)O[C@@H](Cc1ccc(N)cc1)B(O)O: 0.000

**C8H14N4O6S2 (±0.013 eV)**

- C[C@@]1(C#CS(C)(=O)=O)C[C@]1(NN)NOC(=O)S(N)(=O)=O: 0.000
- C[C@@]1(C#CS(C)(=O)=O)C[C@@]1(NN)NOC(=O)S(N)(=O)=O: 0.247

**C7H15NOS (±0.02 eV)**

- CC(C)CSC(=O)CCN: 0.424
- CC(C)(C)CNC(=O)CS: 0.000
- CCCC(=S)OCN(C)C: 1.386
- CC(C)(C)CSC(=O)CN: 0.361